## Calculated reaction enthalpies from bond strengths (gas phase, 298.15 K, bond dissociation enthalpies in kcal/mol, ±0.5 kcal/mol)

COC(C)(OC)N(C)C + C → CC + COC(OC)N(C)C; broken C-C in COC(C)(OC)N(C)C 85.7, C-H in C 104.7; formed C-C in CC 90.0, C-H in COC(OC)N(C)C 95.7; ΔH 190.4 - 185.7 = 4.7 kcal/mol

COC(C)(OC)P(C)C + [H][H] → COC(C)P(C)C + CO; broken C-O in COC(C)(OC)P(C)C 83.3, H-H in [H][H] 104.1; formed C-H in COC(C)P(C)C 91.7, O-H in CO 104.7; ΔH 187.4 - 196.4 = -9.0 kcal/mol

COC(C)(OC)SC + OO → COC(CO)(OC)SC + O; broken C-H in COC(C)(OC)SC 103.4, O-O in OO 50.1; formed C-O in COC(CO)(OC)SC 96.3, H-O in O 118.6; ΔH 153.5 - 214.9 = -61.4 kcal/mol